## Calculated proton affinities (isolated molecules, 298.15 K, ±2 kJ/mol)

### O=C(O)CO[SiH2]B(O)O

ion formed	atom	proton affinity (kJ/mol)
OB(O)[SiH2]OCC(O)=[OH+]	O	847.1
O=C(O)C[OH+][SiH2]B(O)O	O	819.9

### CS(=O)(=O)N1CCOC(Cl)C1

ion formed	atom	proton affinity (kJ/mol)
CS(=O)(=[OH+])N1CCOC(Cl)C1	O	815.2

### CC(=Cc1ccc(C#N)cc1)OC(F)(F)F

ion formed	atom	proton affinity (kJ/mol)
CC(=Cc1ccc(C#[NH+])cc1)OC(F)(F)F	N	829.3
CC(=Cc1ccc(C#N)cc1)[OH+]C(F)(F)F	O	679.4